Conformers, calculated (gas phase, atoms numbered as in the SMILES, hydrogens last, machine-learned potential, ±0.1 kcal/mol)

**CO[C@@H]1C[C@H](C)[C@@H](N)[C@@H](Cl)C1**

conformer  shape                                                                                                                  relative energy (kcal/mol)
1          C1-O2-C3-C4 -161°; C5-C7-N8-H23 62°; O2 on C3 equatorial; C6 on C5 equatorial; N8 on C7 equatorial; Cl10 on C9 axial   0.00
2          C1-O2-C3-C4 -77°; C5-C7-N8-H23 -173°; O2 on C3 equatorial; C6 on C5 equatorial; N8 on C7 equatorial; Cl10 on C9 axial  0.02
3          C1-O2-C3-C4 -78°; C5-C7-N8-H23 -72°; O2 on C3 equatorial; C6 on C5 equatorial; N8 on C7 equatorial; Cl10 on C9 axial   2.21
4          C1-O2-C3-C4 -161°; C5-C7-N8-H23 -70°; O2 on C3 equatorial; C6 on C5 equatorial; N8 on C7 equatorial; Cl10 on C9 axial  2.27
5          C1-O2-C3-C4 67°; C5-C7-N8-H23 61°; O2 on C3 equatorial; C6 on C5 equatorial; N8 on C7 equatorial; Cl10 on C9 axial     2.40

**CO[C@@H]1C[C@@H](C)[C@@H](NN)O[C@H]2[C@H]1C[C@@]1(NO)C[C@@H](C)[C@H]21**

conformer  shape                                                                                                relative energy (kcal/mol)
1          C1-O2-C3-C4 -82°; C5-C7-N8-N9 -180°; C7-N8-N9-H33 88°; C13-C14-N15-O16 70°; C14-N15-O16-H40 123°     0.00
2          C1-O2-C3-C4 -82°; C5-C7-N8-N9 -165°; C7-N8-N9-H33 33°; C13-C14-N15-O16 69°; C14-N15-O16-H40 123°     0.40
3          C1-O2-C3-C4 -170°; C5-C7-N8-N9 -166°; C7-N8-N9-H33 33°; C13-C14-N15-O16 -29°; C14-N15-O16-H40 -128°  1.27
4          C1-O2-C3-C4 -82°; C5-C7-N8-N9 -170°; C7-N8-N9-H33 -76°; C13-C14-N15-O16 70°; C14-N15-O16-H40 122°    1.88
5          C1-O2-C3-C4 -171°; C5-C7-N8-N9 -172°; C7-N8-N9-H33 -77°; C13-C14-N15-O16 71°; C14-N15-O16-H40 123°   2.80

**CO[C@@H]1C[C@@H](C)[C@H](NN)O[C@@H]2[C@H]1C[C@@]1(NO)C[C@H](C)[C@@H]21**

conformer  shape                                                                                                                                relative energy (kcal/mol)
1          C1-O2-C3-C4 -72°; C5-C7-N8-N9 -175°; C7-N8-N9-H33 26°; C13-C14-N15-O16 75°; C14-N15-O16-H40 -117°; hydrogen bond N9-H···O10 2.28 Å   0.00
2          C1-O2-C3-C4 -151°; C5-C7-N8-N9 162°; C7-N8-N9-H33 -34°; C13-C14-N15-O16 -70°; C14-N15-O16-H40 123°                                   0.00
3          C1-O2-C3-C4 -82°; C5-C7-N8-N9 -177°; C7-N8-N9-H33 -86°; C13-C14-N15-O16 76°; C14-N15-O16-H40 -122°                                   1.39
4          C1-O2-C3-C4 -76°; C5-C7-N8-N9 168°; C7-N8-N9-H33 -36°; C13-C14-N15-O16 -61°; C14-N15-O16-H40 -45°; hydrogen bond O16-H···O10 2.11 Å  2.68
5          C1-O2-C3-C4 -81°; C5-C7-N8-N9 -72°; C7-N8-N9-H33 -33°; C13-C14-N15-O16 55°; C14-N15-O16-H40 126°                                     2.80

**CO[C@@H]1C[C@@H](C)[C@H](NN)O[C@@H]2[C@H]1C[C@]1(NO)C[C@H](C)[C@H]21**

conformer  shape                                                                                               relative energy (kcal/mol)
1          C1-O2-C3-C4 -63°; C5-C7-N8-N9 168°; C7-N8-N9-H33 85°; C13-C14-N15-O16 -59°; C14-N15-O16-H40 -124°   0.00
2          C1-O2-C3-C4 -63°; C5-C7-N8-N9 167°; C7-N8-N9-H33 84°; C13-C14-N15-O16 180°; C14-N15-O16-H40 -126°   0.56
3          C1-O2-C3-C4 -69°; C5-C7-N8-N9 167°; C7-N8-N9-H33 -35°; C13-C14-N15-O16 -77°; C14-N15-O16-H40 124°   1.76
4          C1-O2-C3-C4 -82°; C5-C7-N8-N9 166°; C7-N8-N9-H33 85°; C13-C14-N15-O16 -179°; C14-N15-O16-H40 -126°  2.17
5          C1-O2-C3-C4 72°; C5-C7-N8-N9 -177°; C7-N8-N9-H33 26°; C13-C14-N15-O16 52°; C14-N15-O16-H40 125°     2.23

**CO[C@@H]1C[C@H](C)[C@@H](NN)O[C@H]2[C@H]1C[C@]1(NO)C[C@@H](C)[C@@H]21**

conformer  shape                                                                                                                                relative energy (kcal/mol)
1          C1-O2-C3-C4 -77°; C5-C7-N8-N9 178°; C7-N8-N9-H33 -28°; C13-C14-N15-O16 -65°; C14-N15-O16-H40 -124°; hydrogen bond N9-H···O10 2.25 Å  0.00
2          C1-O2-C3-C4 -154°; C5-C7-N8-N9 178°; C7-N8-N9-H33 -29°; C13-C14-N15-O16 -64°; C14-N15-O16-H40 -124°                                  0.42
3          C1-O2-C3-C4 65°; C5-C7-N8-N9 65°; C7-N8-N9-H33 -165°; C13-C14-N15-O16 -61°; C14-N15-O16-H40 -123°                                    1.66
4          C1-O2-C3-C4 -75°; C5-C7-N8-N9 -176°; C7-N8-N9-H33 -32°; C13-C14-N15-O16 -66°; C14-N15-O16-H40 -123°                                  4.84
5          C1-O2-C3-C4 64°; C5-C7-N8-N9 180°; C7-N8-N9-H33 -34°; C13-C14-N15-O16 63°; C14-N15-O16-H40 48°; hydrogen bond O16-H···O10 1.91 Å     5.02

**CO[C@@H]1C[C@@H](C)[C@@H](O)NCO[C@]1(Br)C#N**

conformer  shape                                  relative energy (kcal/mol)
1          C1-O2-C3-C4 -86°; C5-C7-O8-H27 166°    0.00
2          C1-O2-C3-C4 -118°; C5-C7-O8-H27 176°   1.50
3          C1-O2-C3-C4 -106°; C5-C7-O8-H27 -162°  3.53
4          C1-O2-C3-C4 -95°; C5-C7-O8-H27 79°     3.58
5          C1-O2-C3-C4 -89°; C5-C7-O8-H27 38°     3.62